**Computed reaction enthalpies from bond strengths (gas phase, 298.15 K, bond dissociation enthalpies in kcal/mol, machine-learned potential, ±0.6 kcal/mol)**

NC1CCCCC1c1ccccc1 + CCl → CC1CCCCC1c1ccccc1 + NCl: ΔH 20.5 kcal/mol
  broken: C-N in NC1CCCCC1c1ccccc1 87.5, C-Cl in CCl 83.6
  formed: C-C in CC1CCCCC1c1ccccc1 89.3, N-Cl in NCl 61.3